Distorted molecules, calculated positions (Å), relaxed positions (Å), forces (eV/Å, ±0.009) and work on the way back, half of force times distance (eV). Atoms in the order of the SMILES, hydrogens last

# C#CCC(=C)CO/C=C/c1ccc(Cl)cc1

atom  x (Å)   y (Å)   z (Å)   x0 (Å)  y0 (Å)  z0 (Å)  Fx (eV/Å)  Fy (eV/Å)  Fz (eV/Å)  work (eV)
C1    6.354   -0.430  -1.065  6.304   -0.472  -1.207  2.346      -0.236     -0.059     -0.050
C2    5.195   -0.317  -1.052  5.104   -0.390  -1.141  -7.704     0.349      -0.560     0.363
C3    3.620   -0.257  -1.116  3.652   -0.294  -1.054  2.204      -0.744     2.754      0.134
C4    2.954   -0.753  0.269   3.070   -0.753  0.261   10.508     0.899      0.325      0.608
C5    3.901   -1.094  1.323   3.795   -1.202  1.284   -7.883     -0.674     -0.425     0.462
C6    1.619   -0.560  0.293   1.577   -0.698  0.337   -6.887     -6.835     2.873      0.679
O7    1.095   0.624   0.078   1.166   0.635   0.053   2.368      4.283      -1.223     0.123
C8    -0.168  0.908   -0.045  -0.166  0.854   0.007   -4.061     -3.334     1.692      0.130
C9    -1.136  -0.041  0.298   -1.146  -0.030  0.242   -1.226     3.820      -1.792     0.077
C10   -2.615  0.271   0.169   -2.571  0.311   0.153   0.206      1.383      -1.847     0.047
C11   -3.658  -0.536  0.843   -3.503  -0.454  0.861   13.921     -1.790     0.091      1.006
C12   -4.826  -0.168  0.840   -4.860  -0.165  0.819   -10.370    -0.406     0.658      0.169
C13   -5.218  0.832   0.001   -5.300  0.906   0.055   -2.925     3.332      -0.245     0.237
Cl14  -6.978  1.305   0.049   -6.991  1.274   -0.010  1.235      -0.496     -0.136     0.004
C15   -4.385  1.722   -0.645  -4.401  1.678   -0.670  1.922      0.375      -2.369     0.006
C16   -3.006  1.423   -0.736  -3.048  1.372   -0.624  -8.121     -9.003     9.944      0.957
H17   7.316   -0.673  -1.255  7.362   -0.542  -1.271  2.358      -0.283     -0.111     0.037
H18   3.185   -0.893  -1.865  3.203   -0.880  -1.861  0.284      -0.157     -0.705     0.000
H19   3.328   0.766   -1.255  3.343   0.739   -1.226  -0.169     0.437      -0.271     -0.011
H20   4.882   -1.290  1.035   4.870   -1.278  1.216   1.504      -0.248     0.166      0.005
H21   3.278   -1.545  2.316   3.319   -1.506  2.206   2.404      1.388      -2.528     0.215
H22   1.308   -1.026  1.383   1.231   -0.992  1.330   0.014      1.166      -2.076     0.074
H23   1.119   -1.404  -0.450  1.126   -1.368  -0.404  0.896      1.834      1.303      0.066
H24   -0.490  1.905   -0.262  -0.369  1.886   -0.240  0.723      0.517      -0.097     0.038
H25   -0.865  -1.016  0.443   -0.913  -1.040  0.548   0.670      -2.251     0.773      0.052
H26   -3.164  -1.351  1.447   -3.157  -1.285  1.461   -1.207     0.730      -0.577     0.016
H27   -5.581  -0.838  1.349   -5.570  -0.760  1.373   0.554      1.294      -0.578     0.047
H28   -4.602  2.557   -1.350  -4.762  2.497   -1.274  -1.075     -0.765     1.054      0.149
H29   -2.369  1.834   -1.216  -2.363  1.956   -1.222  7.511      5.415      -6.035     0.371

Sum of the work: 6.011 eV. Energy above the relaxed shape: 5.998 eV

# OO/C=C\Cl

atom  x (Å)   y (Å)   z (Å)   x0 (Å)  y0 (Å)  z0 (Å)  Fx (eV/Å)  Fy (eV/Å)  Fz (eV/Å)  work (eV)
O1    0.026   2.008   0.781   0.038   1.976   0.784   0.866      -0.319     -0.582     0.009
O2    -0.364  0.999   -0.184  -0.357  0.987   -0.197  0.149      -0.049     -0.219     0.002
C3    0.344   -0.133  0.090   0.357   -0.143  0.065   -0.784     -0.009     -0.562     0.002
C4    0.054   -1.281  -0.522  0.096   -1.287  -0.561  0.947      -0.580     0.107      0.020
Cl5   -1.172  -1.448  -1.721  -1.175  -1.446  -1.705  0.162      0.020      0.276      0.002
H6    -0.818  2.093   1.188   -0.811  2.117   1.222   -1.036     0.393      0.792      0.015
H7    1.135   -0.020  0.789   1.159   -0.039  0.778   0.469      -0.024     0.411      0.004
H8    0.725   -2.142  -0.345  0.692   -2.165  -0.385  -0.771     0.569      -0.222     0.011

Sum of the work: 0.064 eV. Energy above the relaxed shape: 0.064 eV

# OCC/C=C/C=N\S

atom  x (Å)   y (Å)   z (Å)   x0 (Å)  y0 (Å)  z0 (Å)  Fx (eV/Å)  Fy (eV/Å)  Fz (eV/Å)  work (eV)
O1    -2.123  0.382   -1.466  -2.120  0.413   -1.485  -0.590     1.467      -1.202     0.033
C2    -1.623  -0.842  -1.840  -1.581  -0.851  -1.815  1.122      -1.790     2.042      0.057
C3    -0.102  -0.987  -1.482  -0.091  -0.944  -1.496  -0.797     1.733      -0.114     0.034
C4    0.035   -0.789  0.026   0.151   -0.839  -0.028  2.564      1.578      -2.693     0.182
C5    0.752   0.251   0.618   0.699   0.223   0.581   -2.183     -1.017     -7.676     0.214
C6    0.830   0.238   1.906   0.874   0.273   2.024   3.044      4.478      9.229      0.690
N7    1.367   1.212   2.777   1.397   1.211   2.729   -1.104     -1.937     -3.058     0.058
S8    1.973   2.576   1.936   1.975   2.590   1.923   0.057      -0.005     0.671      -0.004
H9    -1.940  0.570   -0.558  -1.914  0.595   -0.565  0.252      -0.081     0.696      0.000
H10   -1.737  -1.014  -2.882  -1.738  -0.974  -2.885  -0.450     0.123      -0.798     0.004
H11   -2.171  -1.596  -1.242  -2.121  -1.653  -1.301  0.181      -0.242     -0.669     0.031
H12   0.362   -0.128  -1.991  0.434   -0.147  -2.022  0.103      -0.229     0.132      0.004
H13   0.345   -1.888  -1.936  0.283   -1.902  -1.866  -0.297     0.083      0.712      0.034
H14   -0.200  -1.648  0.536   -0.180  -1.674  0.587   -0.812     -1.584     1.816      0.059
H15   1.078   1.090   -0.033  1.035   1.067   -0.012  -0.103     -0.667     0.662      0.017
H16   0.518   -0.524  2.532   0.524   -0.587  2.591   -0.863     -1.765     0.568      0.070
H17   2.404   3.196   3.055   2.370   3.199   3.042   -0.126     -0.146     -0.318     0.004

Sum of the work: 1.485 eV. Energy above the relaxed shape: 1.458 eV

# CO/C=C/C=C/C=C/C=O

atom  x (Å)   y (Å)   z (Å)   x0 (Å)  y0 (Å)  z0 (Å)  Fx (eV/Å)  Fy (eV/Å)  Fz (eV/Å)  work (eV)
C1    -1.183  -3.659  0.618   -1.299  -3.962  0.627   -3.548     -8.983     -0.003     1.567
O2    -1.613  -3.458  -0.661  -1.613  -3.458  -0.661  0.725      2.137      -0.289     0.000
C3    -1.219  -2.199  -0.915  -1.219  -2.199  -0.915  -0.250     1.074      -1.674     0.000
C4    -0.561  -1.360  -0.094  -0.561  -1.360  -0.094  0.022      0.142      -0.085     0.000
C5    -0.215  -0.030  -0.529  -0.215  -0.030  -0.529  0.005      0.056      -0.047     0.000
C6    0.439   0.875   0.230   0.439   0.875   0.230   -0.012     -0.041     0.039      0.000
C7    0.761   2.194   -0.242  0.761   2.194   -0.242  -0.001     0.031      -0.046     0.000
C8    1.410   3.129   0.479   1.410   3.129   0.479   -0.020     -0.050     0.016      0.000
C9    1.700   4.457   -0.076  1.700   4.457   -0.076  0.014      0.055      -0.006     0.000
O10   1.393   4.817   -1.194  1.393   4.817   -1.194  -0.001     -0.014     0.005      0.000
H11   -1.683  -4.976  0.655   -1.683  -4.976  0.655   1.385      3.043      0.490      0.000
H12   -0.220  -3.970  0.783   -0.220  -3.970  0.783   2.574      0.437      0.149      0.000
H13   -1.775  -3.363  1.402   -1.775  -3.363  1.402   -0.982     1.827      1.546      0.000
H14   -1.502  -1.900  -1.915  -1.502  -1.900  -1.915  0.048      0.158      -0.038     0.000
H15   -0.278  -1.657  0.905   -0.278  -1.657  0.905   0.035      0.134      -0.040     0.000
H16   -0.505  0.254   -1.536  -0.505  0.254   -1.536  0.001      0.012      -0.007     0.000
H17   0.737   0.612   1.240   0.737   0.612   1.240   -0.003     -0.002     -0.018     0.000
H18   0.461   2.459   -1.251  0.461   2.459   -1.251  0.007      -0.007     0.020      0.000
H19   1.735   2.927   1.493   1.735   2.927   1.493   0.004      0.003      -0.004     0.000
H20   2.233   5.149   0.597   2.233   5.149   0.597   -0.005     -0.015     -0.006     0.000

Sum of the work: 1.567 eV. Energy above the relaxed shape: 2.055 eV